# Geometry and vibrations, computed (isolated molecules, Å, at the energy minimum)

## CC/C=C/C=C/C=C/C(F)F, C9H12F2

Frequencies (harmonic, cm-1): 31, 51, 66, 70, 130, 159, 176, 219, 241, 254, 315, 356, 422, 466, 491, 525, 566, 633, 784, 812, 854, 898, 919, 950, 987, 1026, 1034, 1073, 1078, 1095, 1134, 1157, 1172, 1202, 1233, 1268, 1300, 1321, 1324, 1332, 1339, 1371, 1377, 1414, 1432, 1490, 1506, 1513, 1648, 1697, 1709, 3029, 3040, 3077, 3099, 3117, 3123, 3129, 3139, 3142, 3147, 3157, 3182
Zero-point energy: 496.5 kJ/mol
Entropy at 298.15 K (vibrations below 60 cm^-1 counted as 60): 466.3 J/(mol K)
Rotational constants (GHz): 5.440, 0.228, 0.225

23
CC/C=C/C=C/C=C/C(F)F
C 2.8963 2.8865 2.1216
C 1.9940 2.9966 0.8940
C 1.6551 1.6584 0.3240
C 0.4133 1.1608 0.2267
C 0.1167 -0.1464 -0.3174
C -1.1259 -0.6559 -0.4197
C -1.3978 -1.9658 -0.9684
C -2.6223 -2.4958 -1.0818
C -2.8374 -3.8453 -1.6535
F -3.6615 -3.7798 -2.7377
F -3.4648 -4.6529 -0.7518
H 2.4037 2.3227 2.9124
H 3.1477 3.8723 2.5095
H 3.8266 2.3746 1.8757
H 1.0748 3.5246 1.1507
H 2.5023 3.5936 0.1326
H 2.4872 1.0476 -0.0166
H -0.4273 1.7569 0.5679
H 0.9581 -0.7412 -0.6600
H -1.9737 -0.0703 -0.0809
H -0.5420 -2.5425 -1.3062
H -3.5090 -1.9634 -0.7611
H -1.9143 -4.3354 -1.9602

## CC/C=C/C=C/C=C\C(F)F, C9H12F2

Frequencies (harmonic, cm-1): 22, 36, 61, 81, 102, 151, 209, 213, 236, 296, 318, 370, 426, 463, 513, 551, 566, 680, 771, 787, 833, 889, 919, 951, 995, 1016, 1023, 1037, 1081, 1096, 1128, 1138, 1158, 1201, 1243, 1264, 1290, 1323, 1333, 1334, 1368, 1371, 1391, 1415, 1470, 1489, 1507, 1513, 1640, 1695, 1701, 3027, 3040, 3076, 3116, 3123, 3127, 3128, 3139, 3146, 3155, 3172, 3194
Zero-point energy: 497.1 kJ/mol
Entropy at 298.15 K (vibrations below 60 cm^-1 counted as 60): 465.9 J/(mol K)
Rotational constants (GHz): 3.508, 0.260, 0.257

23
CC/C=C/C=C/C=C\C(F)F
C -4.0131 1.7902 -0.9393
C -3.4639 0.6016 -0.1535
C -2.1505 0.1323 -0.6876
C -1.0167 0.0558 0.0250
C 0.2409 -0.4016 -0.5240
C 1.3813 -0.5029 0.1867
C 2.6181 -0.9724 -0.4027
C 3.8055 -1.1181 0.2055
C 4.0758 -0.8154 1.6325
F 4.5484 -1.9287 2.2623
F 5.0603 0.1233 1.7298
H -4.9819 2.1000 -0.5511
H -4.1397 1.5344 -1.9912
H -3.3336 2.6393 -0.8813
H -3.3539 0.8649 0.8993
H -4.1842 -0.2192 -0.2019
H -2.1250 -0.1557 -1.7354
H -1.0260 0.3409 1.0725
H 0.2493 -0.6792 -1.5737
H 1.3647 -0.2225 1.2328
H 2.5629 -1.2311 -1.4541
H 4.6620 -1.4804 -0.3469
H 3.2195 -0.4555 2.1962